**Conformers of CO[C@@H]1[C@@H](C#N)CC[C@H]1N (calculated, gas phase, atoms numbered as in the SMILES, hydrogens last, machine-learned potential, ±0.4 kJ/mol)**

conformer: shape | relative energy (kJ/mol)
1: C1-O2-C3-C4 -75°; C8-C9-N10-H21 176° | 0.00
2: C1-O2-C3-C4 -73°; C8-C9-N10-H21 177° | 0.82
3: C1-O2-C3-C4 -163°; C8-C9-N10-H21 178° | 2.79
4: C1-O2-C3-C4 -165°; C8-C9-N10-H21 -58° | 7.71
5: C1-O2-C3-C4 48°; C8-C9-N10-H21 175° | 14.14